## Effects of one substituent (computed, gas phase, 298.15 K, ±2 kJ/mol)

### Bond dissociation enthalpy

substituent	molecule	product	bond dissociation enthalpy (kJ/mol)
vinyl	C=CCC(S)(OC)OC	C=C[CH]C(S)(OC)OC + [H]	359.5
4-fluorophenyl	COC(S)(Cc1ccc(F)cc1)OC	COC(S)([CH]c1ccc(F)cc1)OC + [H]	370.9
acetamido	COC(S)(CNC(C)=O)OC	COC(S)([CH]NC(C)=O)OC + [H]	393.1
dimethylphosphino	COC(S)(CP(C)C)OC	COC(S)([CH]P(C)C)OC + [H]	402.3
H	COC(C)(S)OC	[CH2]C(S)(OC)OC + [H]	424.7

### Proton affinity

substituent	molecule	product	proton affinity (kJ/mol)
bromo	O=C(O)CNc1cccc(Br)c1	O=C(O)C[NH2+]c1cccc(Br)c1	888.1
carboxy	O=C(O)CNc1cccc(C(=O)O)c1	O=C(O)C[NH2+]c1cccc(C(=O)O)c1	893.6
vinyl	C=Cc1cccc(NCC(=O)O)c1	C=Cc1cccc([NH2+]CC(=O)O)c1	907.7
methyl	Cc1cccc(NCC(=O)O)c1	Cc1cccc([NH2+]CC(=O)O)c1	912.4
acetamido	CC(=O)Nc1cccc(NCC(=O)O)c1	CC(=O)Nc1cccc([NH2+]CC(=O)O)c1	920.4